## Conformers of C1COCO[C@@H]2C[C@@H]3CCC[C@@]32C1, computed (isolated molecules, atoms numbered as in the SMILES, hydrogens last, ±0.4 kJ/mol)

conformer: shape | ΔE (kJ/mol)
1: differs in other angles | 0.00
2: differs in other angles | 6.87
3: differs in other angles | 8.00
4: differs in other angles | 10.10
5: differs in other angles | 13.44